Conformers, calculated (gas phase, atoms numbered as in the SMILES, hydrogens last, ±0.1 kcal/mol)

CC[C@H]1N[C@@H]1CCl:

conformer: shape, ΔE (kcal/mol)
1: C1-C2-C3-N4 -160°; N4-C5-C6-Cl7 -155°, 0.00
2: C1-C2-C3-N4 78°; N4-C5-C6-Cl7 -155°, 0.25
3: C1-C2-C3-N4 -160°; N4-C5-C6-Cl7 85°, 0.68
4: C1-C2-C3-N4 -154°; N4-C5-C6-Cl7 -41°, 0.69
5: C1-C2-C3-N4 80°; N4-C5-C6-Cl7 74°, 0.82

Oc1ncc(C(F)(F)OC(F)(F)F)nn1:

1: H16-O1-C2-N3 180°; C4-C5-C6-F7 -8°; C5-C6-O9-C10 162°; C6-O9-C10-F11 42°, 0.00
2: H16-O1-C2-N3 -180°; C4-C5-C6-F7 -17°; C5-C6-O9-C10 -164°; C6-O9-C10-F11 81°, 0.38
3: H16-O1-C2-N3 180°; C4-C5-C6-F7 105°; C5-C6-O9-C10 74°; C6-O9-C10-F11 -41°, 0.49
4: H16-O1-C2-N3 -180°; C4-C5-C6-F7 -38°; C5-C6-O9-C10 50°; C6-O9-C10-F11 168°, 0.90
5: H16-O1-C2-N3 0°; C4-C5-C6-F7 133°; C5-C6-O9-C10 165°; C6-O9-C10-F11 -79°, 1.38

O=C[C@H]1N[C@H]1c1ccccc1:

1: O1-C2-C3-N4 155°; N4-C5-C6-C7 -10°, 0.00
2: O1-C2-C3-N4 150°; N4-C5-C6-C7 146°, 1.48

O=C[C@H]1N[C@@H]1c1ccccc1:

1: O1-C2-C3-N4 -15°; N4-C5-C6-C7 -12°, 0.00
2: O1-C2-C3-N4 157°; N4-C5-C6-C7 -118°, 3.63